Proton affinities, calculated (isolated molecules, 298.15 K, ±0.02 eV)

C=Cc1coc(N(C)C)n1

ion formed	atom	proton affinity (eV)
C=Cc1coc([NH+](C)C)n1	N	9.100

C=Cc1coc(N)n1

ion formed	atom	proton affinity (eV)
C=Cc1coc(N)[nH+]1	N	9.620
C=Cc1coc([NH3+])n1	N	8.410

C=Cc1coc(NC(C)=O)n1

ion formed	atom	proton affinity (eV)
C=Cc1coc(NC(C)=O)[nH+]1	N	9.776
C=Cc1coc(NC(C)=[OH+])n1	O	9.280

C=Cc1coc(O)n1

ion formed	atom	proton affinity (eV)
C=Cc1coc(O)[nH+]1	N	9.272
C=Cc1coc([OH2+])n1	O	6.829